Calculated conformers (isolated molecules, atoms numbered as in the SMILES, hydrogens last, machine-learned potential, ±0.1 kcal/mol):

C(=N/C1CCCCC1)/[C@@H]1Cc2nnccc2N1:

| conformer | shape | ΔE (kcal/mol) |
| --- | --- | --- |
| 1 | C1-N2-C3-C4 -143°; N2-C1-C9-C10 -105°; N2 on C3 equatorial | 0.00 |
| 2 | C1-N2-C3-C4 -118°; N2-C1-C9-C10 -79°; N2 on C3 equatorial | 0.21 |
| 3 | C1-N2-C3-C4 151°; N2-C1-C9-C10 -111°; N2 on C3 axial | 0.97 |
| 4 | C1-N2-C3-C4 112°; N2-C1-C9-C10 66°; N2 on C3 equatorial | 1.53 |
| 5 | C1-N2-C3-C4 110°; N2-C1-C9-C10 69°; N2 on C3 axial | 2.98 |

C1C[C@@H]2CC[C@@H]3CC[C@@H]3CC[C@@H]2CN1:

| conformer | shape | ΔE (kcal/mol) |
| --- | --- | --- |
| 1 | C4 on C3 equatorial; C11 on C12 axial | 0.00 |
| 2 | C4 on C3 equatorial; C11 on C12 axial | 0.99 |
| 3 | differs in other angles | 2.46 |
| 4 | differs in other angles | 2.67 |
| 5 | differs in other angles | 5.28 |

C1C[C@@H]2CC[C@@H]3CC[C@H]3CC[C@H]2CN1:

| conformer | shape | ΔE (kcal/mol) |
| --- | --- | --- |
| 1 | C4 on C3 equatorial; C11 on C12 equatorial | 0.00 |
| 2 | C4 on C3 equatorial; C11 on C12 equatorial | 0.88 |
| 3 | C4 on C3 equatorial; C11 on C12 equatorial | 2.14 |
| 4 | differs in other angles | 3.94 |
| 5 | differs in other angles | 6.25 |

C=C[C@@H]1CO[C@@H]([N+](=O)[O-])[C@@H]1/C=C\c1nn[nH]n1:

| conformer | shape | ΔE (kcal/mol) |
| --- | --- | --- |
| 1 | C1-C2-C3-C4 -123°; O5-C6-N7-O8 23°; C6-C10-C11-C12 143°; C11-C12-C13-N14 6° | 0.00 |
| 2 | C1-C2-C3-C4 -120°; O5-C6-N7-O8 22°; C6-C10-C11-C12 145°; C11-C12-C13-N14 -176° | 0.10 |
| 3 | C1-C2-C3-C4 -133°; O5-C6-N7-O8 -155°; C6-C10-C11-C12 151°; C11-C12-C13-N14 13° | 0.33 |
| 4 | C1-C2-C3-C4 -11°; O5-C6-N7-O8 23°; C6-C10-C11-C12 144°; C11-C12-C13-N14 14° | 0.43 |
| 5 | C1-C2-C3-C4 -129°; O5-C6-N7-O8 43°; C6-C10-C11-C12 100°; C11-C12-C13-N14 174° | 0.55 |

C=C[C@@H]1CO[C@@H]([N+](=O)[O-])[C@H]1/C=C\c1nn[nH]n1:

| conformer | shape | ΔE (kcal/mol) |
| --- | --- | --- |
| 1 | C1-C2-C3-C4 -122°; O5-C6-N7-O8 38°; C6-C10-C11-C12 -85°; C11-C12-C13-N14 8° | 0.00 |
| 2 | C1-C2-C3-C4 -122°; O5-C6-N7-O8 38°; C6-C10-C11-C12 -85°; C11-C12-C13-N14 -173° | 0.85 |
| 3 | C1-C2-C3-C4 -9°; O5-C6-N7-O8 37°; C6-C10-C11-C12 -88°; C11-C12-C13-N14 9° | 1.61 |
| 4 | C1-C2-C3-C4 -10°; O5-C6-N7-O8 -147°; C6-C10-C11-C12 -91°; C11-C12-C13-N14 11° | 1.61 |
| 5 | C1-C2-C3-C4 122°; O5-C6-N7-O8 -144°; C6-C10-C11-C12 -86°; C11-C12-C13-N14 -171° | 1.74 |

C=C[C@@H]1CO[C@H]([N+](=O)[O-])[C@@H]1/C=C/c1nn[nH]n1:

| conformer | shape | ΔE (kcal/mol) |
| --- | --- | --- |
| 1 | C1-C2-C3-C4 -125°; O5-C6-N7-O8 147°; C6-C10-C11-C12 119°; C11-C12-C13-N14 -3° | 0.00 |
| 2 | C1-C2-C3-C4 -125°; O5-C6-N7-O8 -34°; C6-C10-C11-C12 120°; C11-C12-C13-N14 179° | 0.07 |
| 3 | C1-C2-C3-C4 -120°; O5-C6-N7-O8 151°; C6-C10-C11-C12 119°; C11-C12-C13-N14 177° | 0.86 |
| 4 | C1-C2-C3-C4 -5°; O5-C6-N7-O8 -31°; C6-C10-C11-C12 110°; C11-C12-C13-N14 -3° | 1.26 |
| 5 | C1-C2-C3-C4 14°; O5-C6-N7-O8 158°; C6-C10-C11-C12 120°; C11-C12-C13-N14 -5° | 1.97 |